Reaction enthalpies from bond strengths (calculated, gas phase, 298.15 K, bond dissociation enthalpies in kJ/mol, ±2 kJ/mol)

COC(=O)CC=C=COc1ccccc1 + ClCl (chlorine) → O=C(CC=C=COc1ccccc1)OCCl + Cl (hydrogen chloride)
Broken: C-H in COC(=O)CC=C=COc1ccccc1 416.7, Cl-Cl in ClCl (chlorine) 242.0
Formed: C-Cl in O=C(CC=C=COc1ccccc1)OCCl 345.9, H-Cl in Cl (hydrogen chloride) 431.1
ΔH = 658.7 - 777.0 = -118.3 kJ/mol

COCC=C=CC1CCC1 + O (water) → OCC=C=CC1CCC1 + CO (methanol)
Broken: C-O in COCC=C=CC1CCC1 304.6, O-H in O (water) 496.4
Formed: C-O in OCC=C=CC1CCC1 340.4, O-H in CO (methanol) 438.1
ΔH = 801.0 - 778.5 = 22.5 kJ/mol